Calculated effects of one substituent (isolated molecules, 298.15 K, ±2 kJ/mol)

**Addition of hydrogen cyanide to the carbonyl group with C#N**

substituent	molecule	product	reaction enthalpy (kJ/mol)
methylsulfonyl	CC(C)(C)c1cccc(C(=O)CS(C)(=O)=O)c1	CC(C)(C)c1cccc(C(O)(C#N)CS(C)(=O)=O)c1	-38.9
acetamido	CC(=O)NCC(=O)c1cccc(C(C)(C)C)c1	CC(=O)NCC(O)(C#N)c1cccc(C(C)(C)C)c1	-41.0
fluoro	CC(C)(C)c1cccc(C(=O)CF)c1	CC(C)(C)c1cccc(C(O)(C#N)CF)c1	-48.1
mercapto	CC(C)(C)c1cccc(C(=O)CS)c1	CC(C)(C)c1cccc(C(O)(C#N)CS)c1	-46.6
tert-butyl	CC(C)(C)CC(=O)c1cccc(C(C)(C)C)c1	CC(C)(C)CC(O)(C#N)c1cccc(C(C)(C)C)c1	-28.5

**Bond dissociation enthalpy**

substituent	molecule	product	bond dissociation enthalpy (kJ/mol)
fluoro	CC(=O)CCC(C)F	[CH2]C(C)=O + [CH2]C(C)F	361.6
methoxy	COC(C)CCC(C)=O	[CH2]C(C)OC + [CH2]C(C)=O	361.0
cyano	CC(=O)CCC(C)C#N	[CH2]C(C)=O + [CH2]C(C)C#N	364.7
vinyl	C=CC(C)CCC(C)=O	[CH2]C(C)C=C + [CH2]C(C)=O	356.5
dimethylamino	CC(=O)CCC(C)N(C)C	[CH2]C(C)=O + [CH2]C(C)N(C)C	352.9

**Proton affinity**

substituent	molecule	product	proton affinity (kJ/mol)
chloro	OCc1ccnc(Cl)n1	OCc1cc[nH+]c(Cl)n1	889.2
formyl	O=Cc1nccc(CO)n1	O=Cc1nc(CO)cc[nH+]1	906.9
methyl	Cc1nccc(CO)n1	Cc1nc(CO)cc[nH+]1	925.6
allyl	C=CCc1nccc(CO)n1	C=CCc1nc(CO)cc[nH+]1	940.2
methylsulfonyl	CS(=O)(=O)c1nccc(CO)n1	CS(=O)(=O)c1nc(CO)cc[nH+]1	896.3